# Calculated conformers (isolated molecules, atoms numbered as in the SMILES, hydrogens last, from a machine-learned potential, ±0.1 kcal/mol)

## COc1ccc(C/C(=N/O)OC(F)(F)F)cc1

conformer	shape	ΔE (kcal/mol)
1	C1-O2-C3-C4 -180°; C5-C6-C7-C8 55°; C6-C7-C8-N9 -108°; C8-N9-O10-H25 179°; C7-C8-O11-C12 53°	0.00
2	C1-O2-C3-C4 0°; C5-C6-C7-C8 54°; C6-C7-C8-N9 -108°; C8-N9-O10-H25 179°; C7-C8-O11-C12 52°	0.09
3	C1-O2-C3-C4 180°; C5-C6-C7-C8 -78°; C6-C7-C8-N9 113°; C8-N9-O10-H25 179°; C7-C8-O11-C12 117°	0.28
4	C1-O2-C3-C4 180°; C5-C6-C7-C8 -76°; C6-C7-C8-N9 118°; C8-N9-O10-H25 180°; C7-C8-O11-C12 118°	0.31
5	C1-O2-C3-C4 180°; C5-C6-C7-C8 -102°; C6-C7-C8-N9 -117°; C8-N9-O10-H25 180°; C7-C8-O11-C12 -119°	0.44

## COc1ccc(C/C(=N/O)[S@](C)=O)cc1

conformer	shape	ΔE (kcal/mol)
1	C1-O2-C3-C4 -1°; C5-C6-C7-C8 104°; C6-C7-C8-N9 103°; C8-N9-O10-H23 -175°; C7-C8-S11-C12 101°	0.00
2	C1-O2-C3-C4 -180°; C5-C6-C7-C8 104°; C6-C7-C8-N9 102°; C8-N9-O10-H23 -175°; C7-C8-S11-C12 101°	0.24
3	C1-O2-C3-C4 0°; C5-C6-C7-C8 -98°; C6-C7-C8-N9 -91°; C8-N9-O10-H23 -176°; C7-C8-S11-C12 110°	1.49
4	C1-O2-C3-C4 179°; C5-C6-C7-C8 -98°; C6-C7-C8-N9 -91°; C8-N9-O10-H23 -175°; C7-C8-S11-C12 111°	1.72

## COc1ccc(C/C(=N/O)c2ccco2)cc1

conformer	shape	ΔE (kcal/mol)
1	C1-O2-C3-C4 -178°; C5-C6-C7-C8 62°; C6-C7-C8-N9 -106°; C8-N9-O10-H25 178°; C7-C8-C11-C12 -171°	0.00
2	C1-O2-C3-C4 -180°; C5-C6-C7-C8 -119°; C6-C7-C8-N9 -106°; C8-N9-O10-H25 179°; C7-C8-C11-C12 -174°	0.01
3	C1-O2-C3-C4 0°; C5-C6-C7-C8 64°; C6-C7-C8-N9 -104°; C8-N9-O10-H25 178°; C7-C8-C11-C12 -173°	0.03
4	C1-O2-C3-C4 1°; C5-C6-C7-C8 -54°; C6-C7-C8-N9 109°; C8-N9-O10-H25 -178°; C7-C8-C11-C12 173°	0.05
5	C1-O2-C3-C4 0°; C5-C6-C7-C8 -89°; C6-C7-C8-N9 -1°; C8-N9-O10-H25 179°; C7-C8-C11-C12 -180°	1.98